# Conformers of CC(=O)C(=O)CCC(=O)B(O)O (computed, gas phase, atoms numbered as in the SMILES, hydrogens last, from a machine-learned potential, ±0.4 kJ/mol)

conformer: shape | energy above the lowest (kJ/mol)
1: C1-C2-C4-O5 -4°; C2-C4-C6-C7 -82°; C4-C6-C7-C8 68°; C6-C7-C8-O9 -114°; C7-C8-B10-O11 5° | 0.0
2: C1-C2-C4-O5 2°; C2-C4-C6-C7 -77°; C4-C6-C7-C8 -180°; C6-C7-C8-O9 -1°; C7-C8-B10-O11 180°; hydrogen bond O11-H···O9 2.29 Å | 0.4
3: C1-C2-C4-O5 0°; C2-C4-C6-C7 73°; C4-C6-C7-C8 -157°; C6-C7-C8-O9 -110°; C7-C8-B10-O11 1°; hydrogen bond O11-H···O3 1.93 Å; hydrogen bond O12-H···O9 2.25 Å | 2.7
4: C1-C2-C4-O5 -3°; C2-C4-C6-C7 -75°; C4-C6-C7-C8 -64°; C6-C7-C8-O9 -95°; C7-C8-B10-O11 3°; hydrogen bond O12-H···O9 2.28 Å | 3.3